## Computed vibrations (gas phase, harmonic)

### O=C(NCCOB(O)O)c1nnc(F)s1, C5H7BFN3O4S

Frequencies (harmonic, cm-1): 23, 29, 45, 61, 78, 106, 135, 141, 250, 266, 302, 336, 344, 369, 382, 432, 467, 486, 521, 540, 560, 582, 612, 633, 676, 725, 762, 782, 791, 834, 900, 943, 960, 1031, 1060, 1126, 1143, 1160, 1189, 1283, 1295, 1312, 1339, 1391, 1408, 1418, 1474, 1482, 1500, 1528, 1540, 1584, 1746, 3066, 3080, 3122, 3141, 3610, 3906, 3919
Zero-point energy: 394 kJ/mol
Entropy at 298.15 K (vibrations below 60 cm^-1 counted as 60): 513.5 J/(mol K)
Rotational constants (GHz): 0.948, 0.314, 0.264

### O=C(NCCOC1CCCC1)[C@H]1CCCNC1, C13H24N2O2

Frequencies (harmonic, cm-1): 6, 12, 26, 31, 37, 82, 98, 129, 164, 182, 219, 240, 261, 267, 306, 343, 382, 396, 452, 454, 481, 502, 521, 541, 591, 633, 742, 745, 779, 783, 821, 829, 863, 872, 893, 902, 910, 922, 942, 953, 963, 982, 985, 1003, 1032, 1055, 1058, 1090, 1100, 1116, 1132, 1136, 1153, 1165, 1171, 1190, 1207, 1211, 1224, 1237, 1255, 1266, 1287, 1293, 1301, 1308, 1318, 1324, 1332, 1348, 1349, 1353, 1366, 1368, 1383, 1387, 1394, 1404, 1418, 1436, 1471, 1483, 1491, 1492, 1492, 1497, 1499, 1502, 1507, 1521, 1526, 1549, 1737, 2971, 2995, 3011, 3015, 3028, 3029, 3035, 3044, 3045, 3056, 3058, 3069, 3074, 3080, 3081, 3090, 3094, 3098, 3108, 3111, 3124, 3137, 3501, 3642
Zero-point energy: 973 kJ/mol
Entropy at 298.15 K (vibrations below 60 cm^-1 counted as 60): 561.4 J/(mol K)
Rotational constants (GHz): 0.683, 0.241, 0.195

### O=C(NCCc1cccc2ccc3c(c12)NCCC3)c1nnon1, C17H17N5O2

Frequencies (harmonic, cm-1): 30, 38, 46, 67, 72, 88, 111, 118, 157, 170, 198, 222, 243, 296, 316, 322, 332, 352, 383, 391, 443, 467, 488, 489, 500, 518, 528, 540, 576, 604, 625, 638, 651, 681, 685, 693, 716, 761, 770, 786, 796, 821, 836, 846, 862, 883, 902, 914, 918, 933, 952, 968, 987, 997, 1018, 1038, 1046, 1055, 1076, 1107, 1109, 1121, 1142, 1159, 1181, 1194, 1209, 1215, 1236, 1242, 1251, 1254, 1274, 1287, 1304, 1310, 1336, 1361, 1370, 1379, 1387, 1395, 1406, 1409, 1455, 1467, 1482, 1490, 1495, 1496, 1501, 1518, 1521, 1547, 1552, 1600, 1622, 1645, 1664, 1767, 2982, 3023, 3055, 3058, 3068, 3070, 3090, 3108, 3127, 3157, 3168, 3169, 3182, 3193, 3205, 3565, 3585
Zero-point energy: 863 kJ/mol
Entropy at 298.15 K (vibrations below 60 cm^-1 counted as 60): 591.1 J/(mol K)
Rotational constants (GHz): 0.337, 0.264, 0.238